Bond strengths (calculated, gas phase, 298.15 K, some bonds left out, ±2 kJ/mol)

O=C(O)N1CCC(S)C1

bond: radicals formed | bond dissociation enthalpy (kJ/mol)
O-H: [O]C(=O)N1CCC(S)C1 + [H] | 457
C-O: O=[C]N1CCC(S)C1 + [OH] | 456
C-H: O=C(O)N1C[CH]C(S)C1 + [H] | 409
C-N: O=[C]O + SC1CC[N]C1 | 402
C-H: O=C(O)N1CC[C](S)C1 + [H] | 390
C-H: O=C(O)N1[CH]CC(S)C1 + [H] | 388
C-H: O=C(O)N1[CH]C(S)CC1 + [H] | 380
S-H: O=C(O)N1CCC([S])C1 + [H] | 368
C-S: O=C(O)N1C[CH]CC1 + [SH] | 307

O=C(O)N1CCC(c2ccccc2)C1

C-H: O=C(O)N1CCC(c2cc[c]cc2)C1 + [H] | 473
C-H: O=C(O)N1CCC(c2c[c]ccc2)C1 + [H] | 471
C-H: O=C(O)N1CCC(c2[c]cccc2)C1 + [H] | 468
C-O: O=[C]N1CCC(c2ccccc2)C1 + [OH] | 456
O-H: [O]C(=O)N1CCC(c2ccccc2)C1 + [H] | 456
C-C: O=C(O)N1C[CH]CC1 + [c]1ccccc1 | 425
C-H: O=C(O)N1C[CH]C(c2ccccc2)C1 + [H] | 415
C-N: O=[C]O + c1ccc(C2CC[N]C2)cc1 | 403
C-H: O=C(O)N1[CH]CC(c2ccccc2)C1 + [H] | 387
C-H: O=C(O)N1[CH]C(c2ccccc2)CC1 + [H] | 385
C-H: O=C(O)N1CC[C](c2ccccc2)C1 + [H] | 359

O=C(O)N1CCCC1

C-O: O=[C]N1CCCC1 + [OH] | 456
O-H: [O]C(=O)N1CCCC1 + [H] | 455
C-H: O=C(O)N1C[CH]CC1 + [H] | 414
C-N: O=[C]O + C1CC[N]C1 | 403
C-H: O=C(O)N1[CH]CCC1 + [H] | 387

O=CC1CCN(C(=O)O)C1

O-H: [O]C(=O)N1CCC(C=O)C1 + [H] | 458
C-O: O=[C]N1CCC(C=O)C1 + [OH] | 457
C-H: O=CC1[CH]CN(C(=O)O)C1 + [H] | 416
C-N: O=CC1CC[N]C1 + O=[C]O | 401
C-H: O=CC1C[CH]N(C(=O)O)C1 + [H] | 390
C-H: O=CC1[CH]N(C(=O)O)CC1 + [H] | 383
C-H: O=[C]C1CCN(C(=O)O)C1 + [H] | 377
C-H: O=C[C]1CCN(C(=O)O)C1 + [H] | 371
C-C: [CH]=O + O=C(O)N1C[CH]CC1 | 342

O=CC1CCN(C(F)(F)F)C1

C-F: O=CC1CCN([C](F)F)C1 + [F] | 520
C-H: O=CC1[CH]CN(C(F)(F)F)C1 + [H] | 407
C-H: O=CC1C[CH]N(C(F)(F)F)C1 + [H] | 392
C-N: O=CC1CC[N]C1 + F[C](F)F | 391
C-H: O=CC1[CH]N(C(F)(F)F)CC1 + [H] | 383
C-H: O=[C]C1CCN(C(F)(F)F)C1 + [H] | 375
C-H: O=C[C]1CCN(C(F)(F)F)C1 + [H] | 362
C-C: [CH]=O + FC(F)(F)N1C[CH]CC1 | 333

O=CC1CCN(C2CC2)C1

C-H: O=CC1CCN(C2[CH]C2)C1 + [H] | 458
C-H: O=CC1CCN([C]2CC2)C1 + [H] | 417
C-H: O=CC1[CH]CN(C2CC2)C1 + [H] | 409
C-H: O=CC1C[CH]N(C2CC2)C1 + [H] | 386
C-H: O=CC1[CH]N(C2CC2)CC1 + [H] | 376
C-H: O=[C]C1CCN(C2CC2)C1 + [H] | 374
C-N: O=CC1CC[N]C1 + [CH]1CC1 | 373
C-H: O=C[C]1CCN(C2CC2)C1 + [H] | 364
C-C: [CH]=O + [CH]1CCN(C2CC2)C1 | 341

O=CC1CCN(Cl)C1

C-H: O=CC1[CH]CN(Cl)C1 + [H] | 410
C-H: O=[C]C1CCN(Cl)C1 + [H] | 374
C-H: O=C[C]1CCN(Cl)C1 + [H] | 365
C-C: [CH]=O + ClN1C[CH]CC1 | 337
Cl-N: O=CC1CC[N]C1 + [Cl] | 230

O=CC1CCN(O)C1

C-H: O=CC1[CH]CN(O)C1 + [H] | 413
C-H: O=CC1C[CH]N(O)C1 + [H] | 397
C-H: O=CC1[CH]N(O)CC1 + [H] | 390
C-H: O=[C]C1CCN(O)C1 + [H] | 374
C-H: O=C[C]1CCN(O)C1 + [H] | 367
C-C: [CH]=O + ON1C[CH]CC1 | 342
O-H: [O]N1CCC(C=O)C1 + [H] | 314
N-O: O=CC1CC[N]C1 + [OH] | 252